# Binding of pairs of molecules (computed, gas phase, best geometry found, against the relaxed molecules far apart, ±0.004 eV)

| pair | energy gained on contact (eV) |
| --- | --- |
| C[C@@H](Cl)C(=O)O with CN | 0.555 |
| C=C/C=C/CO with Br | 0.211 |

18
C[C@@H](Cl)C(=O)O and CN, energy gained on contact 0.555 eV
C -1.501 -2.712 -0.675
C -1.803 -1.236 -0.726
Cl -3.210 -0.852 0.322
C -0.647 -0.388 -0.221
O 0.167 -0.794 0.574
O -0.652 0.823 -0.753
H -2.370 -3.284 -0.991
H -1.221 -3.000 0.334
H -0.667 -2.934 -1.342
H -2.084 -0.901 -1.720
H 0.088 1.370 -0.344
C 2.325 1.566 1.009
N 1.289 2.372 0.347
H 2.805 0.932 0.268
H 3.086 2.169 1.505
H 1.849 0.910 1.731
H 1.709 2.984 -0.340
H 0.838 2.976 1.023

16
C=C/C=C/CO and Br, energy gained on contact 0.211 eV
C -1.368 -1.651 2.427
C -1.333 -0.484 1.773
C -0.394 -0.195 0.702
C -0.372 0.964 0.034
C 0.580 1.295 -1.072
O 1.609 0.333 -1.245
H -2.082 -1.834 3.215
H -0.680 -2.448 2.179
H -2.033 0.301 2.036
H 0.308 -0.978 0.436
H -1.087 1.741 0.284
H 0.053 1.332 -2.026
H 1.010 2.287 -0.906
H 2.147 0.307 -0.451
Br 1.791 -0.665 -4.384
H 1.851 -0.304 -3.001